# Reaction enthalpies from bond strengths (computed, gas phase, 298.15 K, bond dissociation enthalpies in kcal/mol, from a machine-learned potential, ±0.6 kcal/mol)

C#CC1CC(c2ccccc2)CCC1F + water (O) -> C#CC1CC(c2ccccc2)CCC1O + hydrogen fluoride (F): ΔH 0.2 kcal/mol
  broken: C-F in C#CC1CC(c2ccccc2)CCC1F 115.8, O-H in water (O) 118.6
  formed: C-O in C#CC1CC(c2ccccc2)CCC1O 97.9, F-H in hydrogen fluoride (F) 136.3

C#CC1CCC(Br)C(C(F)(F)F)C1 + hydrogen peroxide (OO) -> OC1CCC(Br)C(C(F)(F)F)C1 + hydroxyacetylene (C#CO): ΔH -44.2 kcal/mol
  broken: C-C in C#CC1CCC(Br)C(C(F)(F)F)C1 124.5, O-O in hydrogen peroxide (OO) 50.1
  formed: C-O in OC1CCC(Br)C(C(F)(F)F)C1 96.4, C-O in hydroxyacetylene (C#CO) 122.4